Conformers, calculated (gas phase, atoms numbered as in the SMILES, hydrogens last, from a machine-learned potential, ±0.004 eV)

C=CCC(=O)Nc1cccc(N)c1

| conformer | shape | ΔE (eV) |
| --- | --- | --- |
| 1 | C1-C2-C3-C4 -110°; C2-C3-C4-O5 -150°; C3-C4-N6-C7 176°; C4-N6-C7-C8 -176°; C10-C11-N12-H23 158° | 0.000 |
| 2 | C1-C2-C3-C4 -125°; C2-C3-C4-O5 -62°; C3-C4-N6-C7 179°; C4-N6-C7-C8 -175°; C10-C11-N12-H23 28° | 0.052 |
| 3 | C1-C2-C3-C4 -128°; C2-C3-C4-O5 -55°; C3-C4-N6-C7 179°; C4-N6-C7-C8 -174°; C10-C11-N12-H23 158° | 0.053 |
| 4 | C1-C2-C3-C4 5°; C2-C3-C4-O5 -105°; C3-C4-N6-C7 -176°; C4-N6-C7-C8 171°; C10-C11-N12-H23 -26° | 0.075 |

OC(O)(Cc1ccc(F)cc1)C(F)F

| conformer | shape | ΔE (eV) |
| --- | --- | --- |
| 1 | H15-O1-C2-O3 68°; O1-C2-O3-H16 58°; O1-C2-C4-C5 54°; C2-C4-C5-C6 -98°; O1-C2-C12-F13 172° | 0.000 |
| 2 | H15-O1-C2-O3 38°; O1-C2-O3-H16 78°; O1-C2-C4-C5 -72°; C2-C4-C5-C6 81°; O1-C2-C12-F13 -177° | 0.039 |
| 3 | H15-O1-C2-O3 -47°; O1-C2-O3-H16 -65°; O1-C2-C4-C5 65°; C2-C4-C5-C6 -75°; O1-C2-C12-F13 72° | 0.058 |
| 4 | H15-O1-C2-O3 76°; O1-C2-O3-H16 -76°; O1-C2-C4-C5 63°; C2-C4-C5-C6 -89°; O1-C2-C12-F13 62° | 0.105 |

CS(=O)(=O)c1ccc(O)o1

| conformer | shape | ΔE (eV) |
| --- | --- | --- |
| 1 | C1-S2-C5-C6 -110°; C7-C8-O9-H16 -172° | 0.000 |
| 2 | C1-S2-C5-C6 -114°; C7-C8-O9-H16 -2° | 0.046 |